**Reaction thermochemistry (calculated, gas phase, 298.15 K, machine-learned potential, ±2 kJ/mol)**

reaction,type,reaction enthalpy (kJ/mol),ΔG (kJ/mol)
C#CCC=CC(=O)O → allylacetylene (C#CCC=C) + carbon dioxide (O=C=O),loss of carbon dioxide,-17,-60